## Conformers (calculated, isolated molecules, atoms numbered as in the SMILES, hydrogens last, ±0.4 kJ/mol)

### COc1cccc(/C=N/O)n1

| conformer | shape | relative energy (kJ/mol) |
| --- | --- | --- |
| 1 | C1-O2-C3-C4 -180°; C6-C7-C8-N9 1°; C8-N9-O10-H19 -180° | 0.0 |
| 2 | C1-O2-C3-C4 -180°; C6-C7-C8-N9 -180°; C8-N9-O10-H19 -180° | 9.1 |

### COc1cccc(/C=N\O)n1

| conformer | shape | relative energy (kJ/mol) |
| --- | --- | --- |
| 1 | C1-O2-C3-C4 -180°; C6-C7-C8-N9 -179°; C8-N9-O10-H19 0°; hydrogen bond O10-H···N11 1.75 Å | 0.0 |
| 2 | C1-O2-C3-C4 -180°; C6-C7-C8-N9 2°; C8-N9-O10-H19 179° | 4.4 |
| 3 | C1-O2-C3-C4 0°; C6-C7-C8-N9 -180°; C8-N9-O10-H19 0°; hydrogen bond O10-H···N11 1.75 Å | 15.0 |
| 4 | C1-O2-C3-C4 179°; C6-C7-C8-N9 -174°; C8-N9-O10-H19 179° | 19.8 |

### OCc1ccc(Cc2cccc3c2CCC3)o1

| conformer | shape | relative energy (kJ/mol) |
| --- | --- | --- |
| 1 | H18-O1-C2-C3 57°; O1-C2-C3-C4 110°; C5-C6-C7-C8 -7°; C6-C7-C8-C9 101° | 0.0 |
| 2 | H18-O1-C2-C3 -56°; O1-C2-C3-C4 -108°; C5-C6-C7-C8 12°; C6-C7-C8-C9 -102° | 0.1 |
| 3 | H18-O1-C2-C3 -55°; O1-C2-C3-C4 -113°; C5-C6-C7-C8 -10°; C6-C7-C8-C9 104° | 0.5 |
| 4 | H18-O1-C2-C3 55°; O1-C2-C3-C4 110°; C5-C6-C7-C8 5°; C6-C7-C8-C9 -102° | 0.5 |
| 5 | H18-O1-C2-C3 -52°; O1-C2-C3-C4 -108°; C5-C6-C7-C8 118°; C6-C7-C8-C9 -89° | 3.6 |

### C1CC[C@H]2SCN[C@@H]2NC1

| conformer | shape | relative energy (kJ/mol) |
| --- | --- | --- |
| 1 | differs in other angles | 0.0 |
| 2 | differs in other angles | 9.4 |
| 3 | differs in other angles | 16.4 |
| 4 | differs in other angles | 17.9 |